## Bond strengths, calculated (isolated molecules, 298.15 K, from a machine-learned potential, ±0.5 kcal/mol)

### Cn1nccc1OCN

| bond | radicals formed | bond dissociation enthalpy (kcal/mol) |
| --- | --- | --- |
| C-N | [CH3] (methyl radical) + NCOC1=CC=N[N]1 | 79.8 |
| C-O | Cn1[c]ccn1 + NC[O] | 107.4 |
| C-O | Cn1nccc1[O] + [CH2]N | 54.3 |
| C-N | [CH2]Oc1ccnn1C + [NH2] (amino radical) | 91.1 |
| C-H | [CH2]n1nccc1OCN + [H] (hydrogen atom) | 94.1 |
| C-H | Cn1n[c]cc1OCN + [H] (hydrogen atom) | 116.5 |
| C-H | Cn1nc[c]c1OCN + [H] (hydrogen atom) | 119.9 |
| C-H | Cn1nccc1O[CH]N + [H] (hydrogen atom) | 97.0 |
| N-H | Cn1nccc1OC[NH] + [H] (hydrogen atom) | 103.5 |

### C=CC=C(O)CC=O

| bond | radicals formed | bond dissociation enthalpy (kcal/mol) |
| --- | --- | --- |
| C-C | [CH]=C (vinyl radical) + [CH]=C(O)CC=O | 118.9 |
| C-O | C=CC=[C]CC=O + [OH] (hydroxyl radical) | 111.2 |
| C-C | C=CC=[C]O + [CH2]C=O | 95.9 |
| C-C | [CH2]C(O)=CC=C + [CH]=O (formyl radical) | 65.2 |
| C-H | [CH]=CC=C(O)CC=O + [H] (hydrogen atom) | 111.6 |
| C-H | C=[C]C=C(O)CC=O + [H] (hydrogen atom) | 100.3 |
| C-H | C=C[C]=C(O)CC=O + [H] (hydrogen atom) | 106.5 |
| O-H | C=CC=C([O])CC=O + [H] (hydrogen atom) | 76.6 |
| C-H | C=CC=C(O)[CH]C=O + [H] (hydrogen atom) | 71.1 |
| C-H | C=CC=C(O)C[C]=O + [H] (hydrogen atom) | 90.0 |

### CC(=O)NC1=CC(=O)C=CC1=O

| bond | radicals formed | bond dissociation enthalpy (kcal/mol) |
| --- | --- | --- |
| C-C | [CH3] (methyl radical) + O=[C]NC1=CC(=O)C=CC1=O | 89.9 |
| C-N | C[C]=O (acetyl radical) + [NH]C1=CC(=O)C=CC1=O | 85.3 |
| C-N | CC([NH])=O + O=C1[C]=CC(=O)C=C1 | 116.3 |
| C-H | [CH2]C(=O)NC1=CC(=O)C=CC1=O + [H] (hydrogen atom) | 97.9 |
| N-H | CC(=O)[N]C1=CC(=O)C=CC1=O + [H] (hydrogen atom) | 102.1 |
| C-H | CC(=O)NC1=[C]C(=O)C=CC1=O + [H] (hydrogen atom) | 115.0 |
| C-H | CC(=O)NC1=CC(=O)[C]=CC1=O + [H] (hydrogen atom) | 113.5 |
| C-H | CC(=O)NC1=CC(=O)C=[C]C1=O + [H] (hydrogen atom) | 113.2 |

### N#CC(O)C(=O)OCS

| bond | radicals formed | bond dissociation enthalpy (kcal/mol) |
| --- | --- | --- |
| C-C | [C]#N + O=C([CH]O)OCS | 97.7 |
| C-O | N#C[CH]C(=O)OCS + [OH] (hydroxyl radical) | 82.5 |
| C-C | N#C[CH]O + O=[C]OCS | 78.0 |
| C-O | N#CC(O)[C]=O + [O]CS | 101.8 |
| C-O | N#CC(O)C([O])=O + [CH2]S | 88.2 |
| C-S | [CH2]OC(=O)C(O)C#N + [SH] (sulfanyl radical) | 75.1 |
| C-H | N#C[C](O)C(=O)OCS + [H] (hydrogen atom) | 81.4 |
| O-H | N#CC([O])C(=O)OCS + [H] (hydrogen atom) | 112.1 |
| C-H | N#CC(O)C(=O)O[CH]S + [H] (hydrogen atom) | 97.5 |
| S-H | N#CC(O)C(=O)OC[S] + [H] (hydrogen atom) | 87.9 |